# Geometry, computed (isolated molecules, Å, at the energy minimum)

20
C5H10BNO3
H 2.836 0.551 -2.068
H -1.732 0.844 1.107
H -2.974 -0.326 2.430
C -0.029 0.950 -0.202
H 0.868 -0.692 -1.214
O -2.773 -1.202 2.757
B -1.633 -1.742 2.238
C -0.704 -1.015 1.209
H 1.839 -0.011 0.081
C 1.187 0.247 -0.758
H -1.889 -3.362 3.262
C -0.897 0.237 0.770
H 1.668 1.660 -3.721
C 1.932 1.086 -1.779
N 1.112 1.270 -2.973
H 0.153 -1.563 0.833
O -0.314 2.090 -0.523
H 2.240 2.027 -1.312
O -1.269 -2.989 2.632
H 0.381 1.939 -2.769
SMILES: NCCC(=O)/C=C/B(O)O